Computed conformers (gas phase, atoms numbered as in the SMILES, hydrogens last, ±0.4 kJ/mol)

C=CCCC(=O)CCF

conformer,shape,relative energy (kJ/mol)
1,C1-C2-C3-C4 -114°; C2-C3-C4-C5 -67°; C3-C4-C5-O6 -12°; C4-C5-C7-C8 175°; C5-C7-C8-F9 180°,0.00
2,C1-C2-C3-C4 -117°; C2-C3-C4-C5 -179°; C3-C4-C5-O6 2°; C4-C5-C7-C8 179°; C5-C7-C8-F9 -180°,0.70
3,C1-C2-C3-C4 0°; C2-C3-C4-C5 -180°; C3-C4-C5-O6 0°; C4-C5-C7-C8 -180°; C5-C7-C8-F9 180°,1.18
4,C1-C2-C3-C4 112°; C2-C3-C4-C5 -65°; C3-C4-C5-O6 -65°; C4-C5-C7-C8 -176°; C5-C7-C8-F9 179°,1.63
5,C1-C2-C3-C4 -1°; C2-C3-C4-C5 -73°; C3-C4-C5-O6 -26°; C4-C5-C7-C8 175°; C5-C7-C8-F9 179°,2.60

C=CCCC(=O)CCOC

conformer,shape,relative energy (kJ/mol)
1,C1-C2-C3-C4 118°; C2-C3-C4-C5 178°; C3-C4-C5-O6 0°; C4-C5-C7-C8 106°; C5-C7-C8-O9 -63°,0.00
2,C1-C2-C3-C4 -118°; C2-C3-C4-C5 -178°; C3-C4-C5-O6 2°; C4-C5-C7-C8 108°; C5-C7-C8-O9 -62°,0.35
3,C1-C2-C3-C4 114°; C2-C3-C4-C5 68°; C3-C4-C5-O6 12°; C4-C5-C7-C8 -176°; C5-C7-C8-O9 -180°,1.36
4,C1-C2-C3-C4 111°; C2-C3-C4-C5 -65°; C3-C4-C5-O6 -63°; C4-C5-C7-C8 -177°; C5-C7-C8-O9 179°,3.32
5,C1-C2-C3-C4 -117°; C2-C3-C4-C5 -177°; C3-C4-C5-O6 8°; C4-C5-C7-C8 -41°; C5-C7-C8-O9 -58°,4.14